Calculated conformers of C#C[C@@H]1CC[C@@H]2CNCO[C@@]2(C)C1 (gas phase, atoms numbered as in the SMILES, hydrogens last, machine-learned potential, ±0.004 eV)

conformer,shape,relative energy (eV)
1,differs in other angles,0.000
2,C2 on C3 axial; C7 on C6 equatorial; O10 on C11 equatorial; C12 on C11 axial; C5 on C6 equatorial; C12 on C11 axial; C13 on C11 equatorial,0.004
3,differs in other angles,0.028
4,differs in other angles,0.150